Calculated bonds broken and formed (isolated molecules, 298.15 K, bond dissociation enthalpies in kJ/mol, ±2 kJ/mol)

c1ccc(C2CO2)cc1 + BrBr → Br + BrC1OC1c1ccccc1; broken H-C in c1ccc(C2CO2)cc1 433.0, Br-Br in BrBr 192.5; formed H-Br in Br 364.7, C-Br in BrC1OC1c1ccccc1 311.3; ΔH 625.5 - 676.0 = -50.5 kJ/mol